Computed conformers (gas phase, atoms numbered as in the SMILES, hydrogens last, ±0.1 kcal/mol):

CC(=O)CCNC(=O)C[SiH3]

| conformer | shape | ΔE (kcal/mol) |
| --- | --- | --- |
| 1 | C1-C2-C4-C5 174°; C2-C4-C5-N6 -62°; C4-C5-N6-C7 -77°; C5-N6-C7-O8 -10°; N6-C7-C9-Si10 -106° | 0.00 |
| 2 | C1-C2-C4-C5 174°; C2-C4-C5-N6 -62°; C4-C5-N6-C7 -76°; C5-N6-C7-O8 -11°; N6-C7-C9-Si10 -107° | 0.01 |
| 3 | C1-C2-C4-C5 -176°; C2-C4-C5-N6 63°; C4-C5-N6-C7 81°; C5-N6-C7-O8 5°; N6-C7-C9-Si10 -109° | 0.28 |
| 4 | C1-C2-C4-C5 -174°; C2-C4-C5-N6 63°; C4-C5-N6-C7 79°; C5-N6-C7-O8 5°; N6-C7-C9-Si10 -118° | 0.32 |

CC(=O)CCNC(=O)Cc1ccc(C#N)cc1

| conformer | shape | ΔE (kcal/mol) |
| --- | --- | --- |
| 1 | C1-C2-C4-C5 169°; C2-C4-C5-N6 -59°; C4-C5-N6-C7 -71°; C5-N6-C7-O8 -17°; N6-C7-C9-C10 -89° | 0.00 |
| 2 | C1-C2-C4-C5 176°; C2-C4-C5-N6 -62°; C4-C5-N6-C7 -79°; C5-N6-C7-O8 -8°; N6-C7-C9-C10 -29° | 1.18 |
| 3 | C1-C2-C4-C5 -178°; C2-C4-C5-N6 -63°; C4-C5-N6-C7 -90°; C5-N6-C7-O8 -3°; N6-C7-C9-C10 102° | 1.46 |

CC(=O)CCNC(=O)Cc1ccco1

| conformer | shape | ΔE (kcal/mol) |
| --- | --- | --- |
| 1 | C1-C2-C4-C5 167°; C2-C4-C5-N6 -61°; C4-C5-N6-C7 -74°; C5-N6-C7-O8 -14°; N6-C7-C9-C10 -62° | 0.00 |
| 2 | C1-C2-C4-C5 -175°; C2-C4-C5-N6 63°; C4-C5-N6-C7 79°; C5-N6-C7-O8 9°; N6-C7-C9-C10 29° | 0.16 |
| 3 | C1-C2-C4-C5 -177°; C2-C4-C5-N6 64°; C4-C5-N6-C7 83°; C5-N6-C7-O8 5°; N6-C7-C9-C10 -16° | 0.58 |
| 4 | C1-C2-C4-C5 179°; C2-C4-C5-N6 64°; C4-C5-N6-C7 85°; C5-N6-C7-O8 5°; N6-C7-C9-C10 -111° | 2.34 |

CC(=O)CNC(=O)CBr

| conformer | shape | ΔE (kcal/mol) |
| --- | --- | --- |
| 1 | C1-C2-C4-N5 178°; C2-C4-N5-C6 -178°; C4-N5-C6-O7 0°; N5-C6-C8-Br9 3° | 0.00 |
| 2 | C1-C2-C4-N5 -31°; C2-C4-N5-C6 93°; C4-N5-C6-O7 -2°; N5-C6-C8-Br9 4° | 1.87 |

CC(=O)CNC(=O)CC(=O)O

| conformer | shape | ΔE (kcal/mol) |
| --- | --- | --- |
| 1 | C1-C2-C4-N5 180°; C2-C4-N5-C6 178°; C4-N5-C6-O7 1°; N5-C6-C8-C9 -147°; C6-C8-C9-O10 154°; hydrogen bond O11-H···O7 1.72 Å | 0.00 |
| 2 | C1-C2-C4-N5 169°; C2-C4-N5-C6 -75°; C4-N5-C6-O7 -13°; N5-C6-C8-C9 145°; C6-C8-C9-O10 -153°; hydrogen bond O11-H···O7 1.73 Å | 1.68 |
| 3 | C1-C2-C4-N5 -24°; C2-C4-N5-C6 90°; C4-N5-C6-O7 0°; N5-C6-C8-C9 28°; C6-C8-C9-O10 -30°; hydrogen bond N5-H···O10 1.97 Å | 2.22 |
| 4 | C1-C2-C4-N5 -178°; C2-C4-N5-C6 -169°; C4-N5-C6-O7 -10°; N5-C6-C8-C9 -79°; C6-C8-C9-O10 24° | 2.80 |

CC(=O)CNC(=O)CC(C)(C)C

| conformer | shape | ΔE (kcal/mol) |
| --- | --- | --- |
| 1 | C1-C2-C4-N5 177°; C2-C4-N5-C6 166°; C4-N5-C6-O7 6°; N5-C6-C8-C9 107°; C6-C8-C9-C10 -53° | 0.00 |
| 2 | C1-C2-C4-N5 160°; C2-C4-N5-C6 -67°; C4-N5-C6-O7 -11°; N5-C6-C8-C9 -93°; C6-C8-C9-C10 -174° | 0.74 |
| 3 | C1-C2-C4-N5 161°; C2-C4-N5-C6 -70°; C4-N5-C6-O7 -10°; N5-C6-C8-C9 -97°; C6-C8-C9-C10 -176° | 0.77 |
| 4 | C1-C2-C4-N5 180°; C2-C4-N5-C6 180°; C4-N5-C6-O7 0°; N5-C6-C8-C9 -180°; C6-C8-C9-C10 61° | 0.93 |